## Conformers of N#C[C@H]1C=CCCC1 (calculated, gas phase, atoms numbered as in the SMILES, hydrogens last, from a machine-learned potential, ±0.1 kcal/mol)

conformer,shape,ΔE (kcal/mol)
1,differs in other angles,0.00
2,differs in other angles,0.09